Electron affinities of radicals, calculated (isolated molecules, 298.15 K, ±0.5 kcal/mol)

radical                 anion                    electron affinity (kcal/mol)
CS(=O)(=O)[C](O)CC=O    CS(=O)(=O)[C-](O)CC=O    43.7
[CH2]S(=O)(=O)C(O)CC=O  [CH2-]S(=O)(=O)C(O)CC=O  63.2
CS(=O)(=O)C(O)[CH]C=O   CS(=O)(=O)C(O)[CH-]C=O   67.2
CS(=O)(=O)C([O])CC=O    CS(=O)(=O)C([O-])CC=O    82.4